# Enthalpies of homolysis of C=Cc1nc(C)c[nH]1, calculated (isolated molecules, 298.15 K, machine-learned potential, ±1.9 kJ/mol)

| bond | radicals formed | enthalpy of homolysis (kJ/mol) |
| --- | --- | --- |
| C-C | vinyl radical, [CH]=C + Cc1c[nH][c]n1 | 512 |
| C-H | C=Cc1nc(C)[c][nH]1 + hydrogen atom, [H] | 502 |
| C-H | [CH]=Cc1nc(C)c[nH]1 + hydrogen atom, [H] | 463 |
| C-C | C=Cc1n[c]c[nH]1 + methyl radical, [CH3] | 459 |
| C-H | C=[C]c1nc(C)c[nH]1 + hydrogen atom, [H] | 445 |
| C-H | [CH2]c1c[nH]c(C=C)n1 + hydrogen atom, [H] | 380 |
| N-H | C=CC1=NC(C)=C[N]1 + hydrogen atom, [H] | 364 |